## Bonds broken and formed, computed (isolated molecules, 298.15 K, bond dissociation enthalpies in kJ/mol, ±2 kJ/mol)

CC(C)CNS(C)(=O)=O + O → CC(C)CO + CS(N)(=O)=O
Broken: C-N in CC(C)CNS(C)(=O)=O 372, O-H in O 496
Formed: C-O in CC(C)CO 395, N-H in CS(N)(=O)=O 443
ΔH = 868 - 838 = 30 kJ/mol

N#Cc1nnon1 + OO → Oc1nnon1 + N#CO
Broken: C-C in N#Cc1nnon1 559, O-O in OO 210
Formed: C-O in Oc1nnon1 510, C-O in N#CO 492
ΔH = 769 - 1002 = -233 kJ/mol